Bond dissociation enthalpies, calculated (gas phase, 298.15 K, from a machine-learned potential, ±0.5 kcal/mol)

CC(=O)N1CCC(c2ccccc2)CC1

bond: radicals formed | bond dissociation enthalpy (kcal/mol)
C-H: CC(=O)N1CCC(c2cc[c]cc2)CC1 + hydrogen atom, [H] | 113.0
C-H: CC(=O)N1CCC(c2c[c]ccc2)CC1 + hydrogen atom, [H] | 112.5
C-H: CC(=O)N1CCC(c2[c]cccc2)CC1 + hydrogen atom, [H] | 112.5
C-C: CC(=O)N1CC[CH]CC1 + phenyl radical, [c]1ccccc1 | 101.9
C-H: CC(=O)N1C[CH]C(c2ccccc2)CC1 + hydrogen atom, [H] | 100.4
C-H: [CH2]C(=O)N1CCC(c2ccccc2)CC1 + hydrogen atom, [H] | 99.0
C-H: CC(=O)N1[CH]CC(c2ccccc2)CC1 + hydrogen atom, [H] | 92.3
C-N: acetyl radical, C[C]=O + c1ccc(C2CC[N]CC2)cc1 | 91.5
C-H: CC(=O)N1CC[C](c2ccccc2)CC1 + hydrogen atom, [H] | 88.7
C-C: methyl radical, [CH3] + O=[C]N1CCC(c2ccccc2)CC1 | 85.8

NS(=O)(=O)c1nncc(Br)n1

C-H: NS(=O)(=O)c1nn[c]c(Br)n1 + hydrogen atom, [H] | 110.9
N-H: [NH]S(=O)(=O)c1nncc(Br)n1 + hydrogen atom, [H] | 108.5
N-S: amino radical, [NH2] + O=[S](=O)c1nncc(Br)n1 | 81.1
C-S: N[S](=O)=O + Brc1cnn[c]n1 | 76.3
C-Br: NS(=O)(=O)c1n[c]cnn1 + bromine atom, [Br] | 75.5

CP(C)C1=CC1c1ccncc1

C-H: CP(C)C1=CC1c1[c]cncc1 + hydrogen atom, [H] | 113.3
C-H: CP(C)C1=CC1c1c[c]ncc1 + hydrogen atom, [H] | 107.1
C-H: CP(C)C1=[C]C1c1ccncc1 + hydrogen atom, [H] | 106.4
C-C: CP(C)C1=C[CH]1 + [c]1ccncc1 | 106.4
C-H: [CH2]P(C)C1=CC1c1ccncc1 + hydrogen atom, [H] | 98.3
C-H: CP(C)C1=C[C]1c1ccncc1 + hydrogen atom, [H] | 91.9
C-P: C[P]C + [C]1=CC1c1ccncc1 | 86.6
C-P: methyl radical, [CH3] + C[P]C1=CC1c1ccncc1 | 70.9